# Conformers, computed (isolated molecules, atoms numbered as in the SMILES, hydrogens last, ±0.1 kcal/mol)

## C[Si](C)(C)[C@H]1CS[C@]23CCC[C@H]2CNC[C@H]13

| conformer | shape | ΔE (kcal/mol) |
| --- | --- | --- |
| 1 | C1-Si2-C5-C6 38°; S7 on C8 equatorial; C9 on C8 axial; C11 on C12 equatorial; C5 on C16 axial | 0.00 |
| 2 | C1-Si2-C5-C6 54°; S7 on C8 axial; C9 on C8 equatorial; C11 on C12 axial; C5 on C16 equatorial | 0.49 |
| 3 | C1-Si2-C5-C6 -176°; S7 on C8 equatorial; C9 on C8 axial; C11 on C12 equatorial; C5 on C16 axial | 1.28 |
| 4 | C1-Si2-C5-C6 -63° | 3.21 |

## C[Si](C)(C)[C@H]1CS[C@]23CCC[C@H]2CNC[C@@H]13

| conformer | shape | ΔE (kcal/mol) |
| --- | --- | --- |
| 1 | C1-Si2-C5-C6 -64°; S7 on C8 equatorial; C9 on C8 axial; C11 on C12 equatorial; C5 on C16 equatorial | 0.00 |
| 2 | C1-Si2-C5-C6 92°; S7 on C8 equatorial; C9 on C8 axial; C11 on C12 equatorial; C5 on C16 equatorial | 1.97 |
| 3 | C1-Si2-C5-C6 -65° | 2.90 |
| 4 | C1-Si2-C5-C6 -161° | 4.07 |

## C[Si](C)(C)[C@H]1CS[C@]23CCC[C@@H]2CNC[C@H]13

| conformer | shape | ΔE (kcal/mol) |
| --- | --- | --- |
| 1 | C1-Si2-C5-C6 175°; S7 on C8 axial; C9 on C8 equatorial; C11 on C12 equatorial; C5 on C16 equatorial | 0.00 |
| 2 | C1-Si2-C5-C6 59° | 1.78 |
| 3 | C1-Si2-C5-C6 179° | 3.41 |
| 4 | C1-Si2-C5-C6 -117° | 5.54 |

## C[Si](C)(C)[C@H]1CS[C@]23CCC[C@@H]2CNC[C@@H]13

| conformer | shape | ΔE (kcal/mol) |
| --- | --- | --- |
| 1 | C1-Si2-C5-C6 -61° | 0.00 |
| 2 | C1-Si2-C5-C6 -14° | 1.40 |

## C[Si](C)(C)[C@H]1CSc2ccccc2[C@H]1C(F)F

| conformer | shape | ΔE (kcal/mol) |
| --- | --- | --- |
| 1 | C1-Si2-C5-C6 -32°; C13-C14-C15-F16 176° | 0.00 |
| 2 | C1-Si2-C5-C6 33°; C13-C14-C15-F16 170° | 1.97 |
| 3 | C1-Si2-C5-C6 28°; C13-C14-C15-F16 -180° | 2.32 |

## C[Si](C)(C)[C@H]1CSc2ccccc2[C@@H]1C(F)F

| conformer | shape | ΔE (kcal/mol) |
| --- | --- | --- |
| 1 | C1-Si2-C5-C6 -88°; C13-C14-C15-F16 175° | 0.00 |
| 2 | C1-Si2-C5-C6 51°; C13-C14-C15-F16 176° | 0.28 |
| 3 | C1-Si2-C5-C6 -65°; C13-C14-C15-F16 -69° | 2.39 |
| 4 | C1-Si2-C5-C6 -69°; C13-C14-C15-F16 167° | 4.45 |